Calculated conformers of CC(=O)/C=C\c1cccc(N)c1 (isolated molecules, atoms numbered as in the SMILES, hydrogens last, ±0.4 kJ/mol):

{"conformer": "1", "shape": "C1-C2-C4-C5 -55°; C4-C5-C6-C7 143°; C9-C10-N11-H21 27°", "energy_above_the_lowest_kj_per_mol": 0.0}
{"conformer": "2", "shape": "C1-C2-C4-C5 -56°; C4-C5-C6-C7 142°; C9-C10-N11-H21 -158°", "energy_above_the_lowest_kj_per_mol": 0.3}
{"conformer": "3", "shape": "C1-C2-C4-C5 -163°; C4-C5-C6-C7 166°; C9-C10-N11-H21 -159°", "energy_above_the_lowest_kj_per_mol": 0.8}
{"conformer": "4", "shape": "C1-C2-C4-C5 55°; C4-C5-C6-C7 37°; C9-C10-N11-H21 158°", "energy_above_the_lowest_kj_per_mol": 1.5}
{"conformer": "5", "shape": "C1-C2-C4-C5 -36°; C4-C5-C6-C7 -45°; C9-C10-N11-H21 -26°", "energy_above_the_lowest_kj_per_mol": 2.2}